# Conformers (computed, gas phase, atoms numbered as in the SMILES, hydrogens last, machine-learned potential, ±0.4 kJ/mol)

## C[C@@H]1CCC[C@H]2CCC[C@@H]21

conformer	shape	relative energy (kJ/mol)
1	C1 on C2 axial; C7 on C6 equatorial; C9 on C10 equatorial	0.0
2	differs in other angles	21.6

## C[C@@H]1CCC[C@H]2CCC[C@H]21

conformer	shape	relative energy (kJ/mol)
1	C1 on C2 equatorial; C7 on C6 axial; C9 on C10 equatorial	0.0
2	C1 on C2 axial; C7 on C6 equatorial; C9 on C10 axial	3.6
3	differs in other angles	10.6

## C[C@@H]1CCC[C@H]2CCC[C@]21CCc1cc(NO)ncc1C(F)(F)F

conformer	shape	relative energy (kJ/mol)
1	C9-C10-C11-C12 -74°; C10-C11-C12-C13 172°; C11-C12-C13-C14 -82°; C14-C15-N16-O17 30°; C15-N16-O17-H48 -125°; C1 on C2 equatorial; C7 on C6 axial; C9 on C10 equatorial; C11 on C10 axial	0.0
2	C9-C10-C11-C12 -73°; C10-C11-C12-C13 171°; C11-C12-C13-C14 -81°; C14-C15-N16-O17 -29°; C15-N16-O17-H48 124°; C1 on C2 equatorial; C7 on C6 axial; C9 on C10 equatorial; C11 on C10 axial	1.5
3	C9-C10-C11-C12 -70°; C10-C11-C12-C13 174°; C11-C12-C13-C14 80°; C14-C15-N16-O17 -30°; C15-N16-O17-H48 125°; C1 on C2 equatorial; C7 on C6 axial; C9 on C10 equatorial; C11 on C10 axial	1.7
4	C9-C10-C11-C12 37°; C10-C11-C12-C13 171°; C11-C12-C13-C14 14°; C14-C15-N16-O17 -29°; C15-N16-O17-H48 124°; C1 on C2 equatorial; C7 on C6 axial; C9 on C10 equatorial; C11 on C10 axial	9.7
5	C9-C10-C11-C12 37°; C10-C11-C12-C13 177°; C11-C12-C13-C14 0°; C14-C15-N16-O17 169°; C15-N16-O17-H48 8°; C1 on C2 equatorial; C7 on C6 axial; C9 on C10 equatorial; C11 on C10 axial; hydrogen bond O17-H···N18 1.90 Å	14.8